## Conformers, computed (isolated molecules, atoms numbered as in the SMILES, hydrogens last, ±0.4 kJ/mol)

### NC(=O)CC(O)(O)c1ccc(Cl)cc1

{"conformer": "1", "shape": "H15-N1-C2-O3 171°; N1-C2-C4-C5 132°; C2-C4-C5-O6 -61°; C4-C5-O6-H19 169°; C4-C5-O7-H20 -40°; hydrogen bond O7-H···O3 1.84 Å", "delta_e_kj_per_mol": 0.0}
{"conformer": "2", "shape": "H15-N1-C2-O3 0°; N1-C2-C4-C5 -180°; C2-C4-C5-O6 -62°; C4-C5-O6-H19 60°; C4-C5-O7-H20 -60°; hydrogen bond O6-H···O3 2.10 Å; hydrogen bond O7-H···O3 2.10 Å", "delta_e_kj_per_mol": 7.2}
{"conformer": "3", "shape": "H15-N1-C2-O3 174°; N1-C2-C4-C5 132°; C2-C4-C5-O6 177°; C4-C5-O6-H19 -170°; C4-C5-O7-H20 -35°; hydrogen bond O7-H···O3 1.86 Å", "delta_e_kj_per_mol": 9.4}
{"conformer": "4", "shape": "H15-N1-C2-O3 161°; N1-C2-C4-C5 -28°; C2-C4-C5-O6 -51°; C4-C5-O6-H19 52°; C4-C5-O7-H20 179°; hydrogen bond N1-H···O7 2.06 Å", "delta_e_kj_per_mol": 12.0}

### CC(=O)O[C@@H]1CC[C@@H](C(C)(C)C)C1=O

{"conformer": "1", "shape": "C1-C2-O4-C5 -172°; C2-O4-C5-C6 -159°; C7-C8-C9-C10 -170°", "delta_e_kj_per_mol": 0.0}
{"conformer": "2", "shape": "C1-C2-O4-C5 178°; C2-O4-C5-C6 72°; C7-C8-C9-C10 -50°", "delta_e_kj_per_mol": 0.2}
{"conformer": "3", "shape": "C1-C2-O4-C5 -179°; C2-O4-C5-C6 -86°; C7-C8-C9-C10 71°", "delta_e_kj_per_mol": 2.4}
{"conformer": "4", "shape": "C1-C2-O4-C5 178°; C2-O4-C5-C6 68°; C7-C8-C9-C10 -65°", "delta_e_kj_per_mol": 9.2}
{"conformer": "5", "shape": "C1-C2-O4-C5 -179°; C2-O4-C5-C6 -85°; C7-C8-C9-C10 -64°", "delta_e_kj_per_mol": 14.1}

### CC(=O)O[C@@H]1CC[C@H](C(C)(C)C)C1=O

{"conformer": "1", "shape": "C1-C2-O4-C5 178°; C2-O4-C5-C6 67°; C7-C8-C9-C10 169°", "delta_e_kj_per_mol": 0.0}
{"conformer": "2", "shape": "C1-C2-O4-C5 -179°; C2-O4-C5-C6 -85°; C7-C8-C9-C10 168°", "delta_e_kj_per_mol": 2.6}
{"conformer": "3", "shape": "C1-C2-O4-C5 -172°; C2-O4-C5-C6 -158°; C7-C8-C9-C10 178°", "delta_e_kj_per_mol": 3.2}
{"conformer": "4", "shape": "C1-C2-O4-C5 175°; C2-O4-C5-C6 69°; C7-C8-C9-C10 -176°", "delta_e_kj_per_mol": 5.0}
{"conformer": "5", "shape": "C1-C2-O4-C5 -177°; C2-O4-C5-C6 -139°; C7-C8-C9-C10 -72°", "delta_e_kj_per_mol": 5.8}

### CC(=O)Cc1nsnc1C#CC1CCCCC1

{"conformer": "1", "shape": "C1-C2-C4-C5 30°; C2-C4-C5-N6 -110°; C11 on C12 axial", "delta_e_kj_per_mol": 0.0}
{"conformer": "2", "shape": "C1-C2-C4-C5 176°; C2-C4-C5-N6 108°; C11 on C12 axial", "delta_e_kj_per_mol": 2.3}
{"conformer": "3", "shape": "C1-C2-C4-C5 -68°; C2-C4-C5-N6 93°; C11 on C12 axial", "delta_e_kj_per_mol": 3.2}
{"conformer": "4", "shape": "C1-C2-C4-C5 11°; C2-C4-C5-N6 92°; C11 on C12 equatorial", "delta_e_kj_per_mol": 8.2}

### Nc1ccc(C=C=CCCO)cc1

{"conformer": "1", "shape": "H14-N1-C2-C3 -27°; C4-C5-C6-C7 4°; C7-C8-C9-C10 -5°; C8-C9-C10-O11 -67°; C9-C10-O11-H24 74°", "delta_e_kj_per_mol": 0.0}
{"conformer": "2", "shape": "H14-N1-C2-C3 -26°; C4-C5-C6-C7 -13°; C7-C8-C9-C10 99°; C8-C9-C10-O11 -67°; C9-C10-O11-H24 46°", "delta_e_kj_per_mol": 4.2}
{"conformer": "3", "shape": "H14-N1-C2-C3 -156°; C4-C5-C6-C7 -180°; C7-C8-C9-C10 -119°; C8-C9-C10-O11 -63°; C9-C10-O11-H24 176°", "delta_e_kj_per_mol": 8.3}
{"conformer": "4", "shape": "H14-N1-C2-C3 -157°; C4-C5-C6-C7 0°; C7-C8-C9-C10 98°; C8-C9-C10-O11 59°; C9-C10-O11-H24 -67°", "delta_e_kj_per_mol": 8.7}
{"conformer": "5", "shape": "H14-N1-C2-C3 -26°; C4-C5-C6-C7 179°; C7-C8-C9-C10 108°; C8-C9-C10-O11 175°; C9-C10-O11-H24 64°", "delta_e_kj_per_mol": 9.2}

### COc1ccc(-c2ccc(CC#N)s2)cc1

{"conformer": "1", "shape": "C1-O2-C3-C4 -180°; C5-C6-C7-C8 -30°; C9-C10-C11-C12 -3°", "delta_e_kj_per_mol": 0.0}
{"conformer": "2", "shape": "C1-O2-C3-C4 179°; C5-C6-C7-C8 26°; C9-C10-C11-C12 -113°", "delta_e_kj_per_mol": 2.8}
{"conformer": "3", "shape": "C1-O2-C3-C4 178°; C5-C6-C7-C8 -152°; C9-C10-C11-C12 108°", "delta_e_kj_per_mol": 2.9}
{"conformer": "4", "shape": "C1-O2-C3-C4 -180°; C5-C6-C7-C8 153°; C9-C10-C11-C12 116°", "delta_e_kj_per_mol": 3.1}